# Calculated conformers (gas phase, atoms numbered as in the SMILES, hydrogens last, from a machine-learned potential, ±0.4 kJ/mol)

## C[C@H]1CNC[C@@H]2C[C@H]2[C@@H](S(=O)(=O)c2onnc2O)[C@H]1C#N

conformer: shape | ΔE (kJ/mol)
- 1: C8-C9-S10-O11 63°; C9-S10-C13-O14 66°; N16-C17-O18-H36 -174°; hydrogen bond O18-H···O11 2.09 Å | 0.00
- 2: C8-C9-S10-O11 -177°; C9-S10-C13-O14 -60°; N16-C17-O18-H36 -178°; hydrogen bond O18-H···O12 2.00 Å | 1.68
- 3: C8-C9-S10-O11 -177°; C9-S10-C13-O14 -66°; N16-C17-O18-H36 -179°; hydrogen bond O18-H···O11 1.96 Å | 3.61
- 4: C8-C9-S10-O11 -67°; C9-S10-C13-O14 -71°; N16-C17-O18-H36 -177°; hydrogen bond O18-H···O11 1.96 Å | 8.22
- 5: C8-C9-S10-O11 -177°; C9-S10-C13-O14 -60°; N16-C17-O18-H36 -178°; hydrogen bond O18-H···O12 2.00 Å | 10.75

## C[C@H]1CNC[C@H]2CC[C@@H]21

- 1: C1 on C2 equatorial; C7 on C6 equatorial; C8 on C9 equatorial | 0.00
- 2: differs in other angles | 18.24

## C[C@H]1CNC[C@@H]2CC[C@H]21

- 1: C1 on C2 axial; C7 on C6 equatorial; C8 on C9 equatorial | 0.00
- 2: differs in other angles | 12.36

## C[C@H]1CNC[C@@H]2CC[C@@H]21

- 1: differs in other angles | 0.00
- 2: differs in other angles | 15.82